**Bond lengths and angles of c1cnc2[nH]cnc2c1, calculated (isolated molecules, atoms numbered as in the SMILES, hydrogens last)**

bond: length (Å)
C1:C2: 1.402
C2:N3: 1.336
N3:C4: 1.325
C4:N5: 1.374
N5:C6: 1.369
C6:N7: 1.306
N7:C8: 1.386
C8:C9: 1.390
C9:C1: 1.388
C8:C4: 1.405

angle: value (degrees)
C2-C1-C9: 120.6
C1-C2-N3: 124.6
C2-N3-C4: 113.2
N3-C4-N5: 127.3
N3-C4-C8: 127.8
N5-C4-C8: 104.9
C4-N5-C6: 106.4
N5-C6-N7: 114.0
C6-N7-C8: 104.1
N7-C8-C9: 131.9
N7-C8-C4: 110.5
C9-C8-C4: 117.7
C8-C9-C1: 116.2